Relaxed molecules: computed positions (Å); atoms in the order of the SMILES, hydrogens last

CC(=O)N/C=C(/O)CCC#N

Angles: C1–C2–O3 123°, C1–C2–N4 115°, O3–C2–N4 122°, C2–N4–C5 120°, N4–C5–C6 123°, C5–C6–O7 123°, C5–C6–C8 126°, O7–C6–C8 111°, C6–C8–C9 113°, C8–C9–C10 110°, C9–C10–N11 175°

C5=C6 E: N4 and O7 on opposite sides

atom x y z
C1 -0.036 -0.713 3.287
C2 0.375 0.394 2.350
O3 0.916 1.413 2.734
N4 0.090 0.176 1.029
C5 0.224 1.226 0.101
C6 0.467 1.027 -1.197
O7 0.474 2.045 -2.116
C8 0.740 -0.286 -1.851
C9 -0.511 -0.887 -2.509
C10 -1.452 -1.318 -1.476
N11 -2.117 -1.647 -0.588
H12 0.799 -0.941 3.943
H13 -0.858 -0.357 3.904
H14 -0.350 -1.614 2.765
H15 -0.518 -0.594 0.799
H16 0.123 2.221 0.515
H17 0.247 2.868 -1.677
H18 1.492 -0.126 -2.624
H19 1.142 -0.984 -1.119
H20 -0.253 -1.751 -3.121
H21 -0.996 -0.152 -3.150

CS[C@@H]1CC[C@@H](C2CC2)C1

Angles: C1–S2–C3 100°, S2–C3–C4 108°, S2–C3–C10 113°, C4–C3–C10 102°, C3–C4–C5 105°, C4–C5–C6 106°, C5–C6–C7 114°, C5–C6–C10 105°, C7–C6–C10 113°, C6–C7–C8 120°, C6–C7–C9 119°, C8–C7–C9 60°, C7–C8–C9 60°, C7–C9–C8 60°, C3–C10–C6 105°

C6 [C@@H]: H19, C7, C10 clockwise seen from C5

atom x y z
C1 -2.611 -0.534 2.377
S2 -2.659 0.072 0.683
C3 -1.239 1.201 0.702
C4 -1.109 1.820 -0.693
C5 -0.361 0.764 -1.527
C6 0.364 -0.156 -0.512
C7 1.828 -0.341 -0.796
C8 2.279 -1.435 -1.719
C9 2.543 -1.539 -0.239
C10 0.100 0.487 0.858
H11 -2.665 0.294 3.083
H12 -1.719 -1.125 2.569
H13 -3.486 -1.167 2.510
H14 -1.417 1.948 1.476
H15 -0.508 2.726 -0.604
H16 -2.071 2.105 -1.118
H17 -1.056 0.187 -2.134
H18 0.352 1.229 -2.208
H19 -0.110 -1.140 -0.528
H20 2.400 0.579 -0.834
H21 3.119 -1.246 -2.370
H22 1.515 -2.077 -2.135
H23 1.953 -2.247 0.323
H24 3.560 -1.419 0.103
H25 0.866 1.243 1.058
H26 0.130 -0.231 1.675

COC(O)(CCCl)OC

Angles: C1–O2–C3 115°, O2–C3–O4 112°, O2–C3–C5 106°, O2–C3–O8 111°, O4–C3–C5 110°, O4–C3–O8 105°, C5–C3–O8 113°, C3–C5–C6 111°, C5–C6–Cl7 110°, C3–O8–C9 115°

atom x y z
C1 -0.701 -1.830 1.223
O2 -0.723 -0.874 0.174
C3 0.143 0.206 0.350
O4 -0.071 0.847 1.568
C5 -0.138 1.169 -0.790
C6 -1.529 1.757 -0.681
Cl7 -1.826 2.890 -2.032
O8 1.483 -0.212 0.402
C9 1.947 -0.918 -0.739
H10 -1.381 -2.621 0.924
H11 0.300 -2.244 1.360
H12 -1.043 -1.389 2.158
H13 0.670 0.614 2.134
H14 -0.045 0.642 -1.738
H15 0.609 1.961 -0.752
H16 -2.289 0.987 -0.741
H17 -1.651 2.322 0.238
H18 2.896 -1.361 -0.455
H19 2.104 -0.245 -1.580
H20 1.246 -1.701 -1.025

CSCN(C)C

Angles: C1–S2–C3 101°, S2–C3–N4 118°, C3–N4–C5 113°, C3–N4–C6 112°, C5–N4–C6 111°

atom x y z
C1 -1.281 1.923 0.920
S2 -0.643 1.549 -0.725
C3 0.918 0.671 -0.299
N4 0.887 -0.763 -0.221
C5 -0.010 -1.260 0.803
C6 0.606 -1.381 -1.504
H7 -1.571 1.025 1.460
H8 -2.159 2.549 0.779
H9 -0.545 2.480 1.497
H10 1.624 0.958 -1.077
H11 1.256 1.084 0.651
H12 0.132 -2.335 0.912
H13 0.221 -0.784 1.756
H14 -1.066 -1.073 0.562
H15 0.691 -2.461 -1.406
H16 -0.400 -1.140 -1.870
H17 1.335 -1.042 -2.239

COC/C=C/C=C\C=C\C(C)=O

Angles: C1–O2–C3 111°, O2–C3–C4 111°, C3–C4–C5 125°, C4–C5–C6 122°, C5–C6–C7 126°, C6–C7–C8 125°, C7–C8–C9 123°, C8–C9–C10 124°, C9–C10–C11 119°, C9–C10–O12 120°, C11–C10–O12 121°

C4=C5 E: C3 and C6 on opposite sides
C6=C7 Z: C5 and C8 on the same side
C8=C9 E: C7 and C10 on opposite sides

atom x y z
C1 3.691 1.603 -1.316
O2 2.389 1.494 -0.788
C3 1.887 2.746 -0.399
C4 0.510 2.611 0.153
C5 -0.152 1.452 0.267
C6 -1.492 1.379 0.814
C7 -2.233 0.259 0.963
C8 -1.816 -1.076 0.600
C9 -2.594 -2.160 0.779
C10 -2.199 -3.536 0.428
C11 -0.840 -3.780 -0.181
O12 -2.970 -4.457 0.632
H13 3.705 2.252 -2.197
H14 4.384 2.006 -0.572
H15 4.009 0.605 -1.601
H16 1.876 3.434 -1.256
H17 2.544 3.199 0.358
H18 0.040 3.535 0.474
H19 0.340 0.549 -0.064
H20 -1.926 2.320 1.131
H21 -3.223 0.351 1.392
H22 -0.832 -1.201 0.166
H23 -3.584 -2.068 1.210
H24 -0.051 -3.442 0.489
H25 -0.736 -3.233 -1.118
H26 -0.730 -4.844 -0.366

CC(=O)CCC(=O)OC(=O)CCl

Angles: C1–C2–O3 122°, C1–C2–C4 117°, O3–C2–C4 121°, C2–C4–C5 111°, C4–C5–C6 110°, C5–C6–O7 125°, C5–C6–O8 111°, O7–C6–O8 123°, C6–O8–C9 120°, O8–C9–O10 119°, O8–C9–C11 114°, O10–C9–C11 127°, C9–C11–Cl12 111°

atom x y z
C1 3.038 0.292 -0.795
C2 1.579 -0.060 -0.720
O3 0.707 0.729 -1.018
C4 1.231 -1.454 -0.238
C5 -0.264 -1.700 -0.293
C6 -0.984 -0.709 0.577
O7 -0.574 -0.281 1.621
O8 -2.206 -0.396 0.066
C9 -2.911 0.712 0.543
O10 -4.092 0.642 0.625
C11 -2.056 1.934 0.798
Cl12 -3.015 3.411 0.680
H13 3.155 1.321 -1.116
H14 3.545 -0.376 -1.492
H15 3.501 0.152 0.182
H16 1.770 -2.184 -0.844
H17 1.605 -1.556 0.783
H18 -0.645 -1.620 -1.307
H19 -0.501 -2.697 0.080
H20 -1.244 1.976 0.076
H21 -1.636 1.870 1.795

N[C@@](O)(CCO)c1ccc(Cl)cc1

Angles: N1–C2–O3 109°, N1–C2–C4 108°, N1–C2–C7 108°, O3–C2–C4 110°, O3–C2–C7 111°, C4–C2–C7 111°, C2–C4–C5 115°, C4–C5–O6 109°, C2–C7–C8 121°, C2–C7–C13 120°, C8–C7–C13 119°, C7–C8–C9 121°, C8–C9–C10 119°, C9–C10–Cl11 120°, C9–C10–C12 121°, Cl11–C10–C12 119°, C10–C12–C13 119°, C7–C13–C12 121°

atom x y z
N1 0.533 1.971 1.461
C2 0.817 0.923 0.508
O3 1.691 1.423 -0.495
C4 1.495 -0.228 1.266
C5 1.743 -1.472 0.442
O6 2.650 -1.146 -0.616
C7 -0.503 0.463 -0.097
C8 -0.665 0.346 -1.474
C9 -1.865 -0.107 -2.015
C10 -2.905 -0.445 -1.165
Cl11 -4.403 -1.009 -1.830
C12 -2.770 -0.333 0.214
C13 -1.569 0.122 0.739
H14 1.412 2.333 1.812
H15 0.072 2.735 0.981
H16 2.193 0.675 -0.844
H17 2.444 0.145 1.660
H18 0.863 -0.496 2.112
H19 2.176 -2.249 1.075
H20 0.802 -1.843 0.030
H21 2.695 -1.885 -1.224
H22 0.146 0.629 -2.127
H23 -1.994 -0.192 -3.084
H24 -3.597 -0.592 0.859
H25 -1.459 0.234 1.809

C=C(/C=C/[C@@H]1CO1)[N+](=O)[O-]

Angles: C1–C2–C3 127°, C1–C2–N8 117°, C3–C2–N8 115°, C2–C3–C4 123°, C3–C4–C5 123°, C4–C5–C6 121°, C4–C5–O7 115°, C6–C5–O7 59°, C5–C6–O7 60°, C5–O7–C6 62°, C2–N8–O9 117°, C2–N8–O10 118°, O9–N8–O10 125°

C3=C4 E: C2 and C5 on opposite sides

atom x y z
C1 -0.928 -0.839 -2.211
C2 -1.329 -0.106 -1.174
C3 -0.724 -0.043 0.155
C4 0.594 -0.142 0.350
C5 1.205 -0.122 1.687
C6 2.567 0.382 1.878
O7 2.309 -1.020 1.871
N8 -2.538 0.732 -1.359
O9 -2.915 1.371 -0.387
O10 -3.078 0.740 -2.452
H11 -1.447 -0.785 -3.153
H12 -0.080 -1.496 -2.102
H13 -1.393 0.097 0.993
H14 1.277 -0.234 -0.486
H15 0.520 -0.079 2.528
H16 3.115 0.751 1.021
H17 2.847 0.794 2.840